## Computed electron affinities of radicals (isolated molecules, 298.15 K, ±2 kJ/mol)

radical	anion	electron affinity (kJ/mol)
[CH2]C(=O)OCCC(C)CO	[CH2-]C(=O)OCCC(C)CO	210.9
CC(=O)OCCC(C)C[O]	CC(=O)OCCC(C)C[O-]	203.6